Bond dissociation enthalpy by substituent, computed (gas phase, 298.15 K, ±0.5 kcal/mol):

{"substituent": "acetyl", "molecule": "CC(=O)c1ccc2ccc(S)nc2c1", "product": "CC(=O)c1[c]c2nc(S)ccc2cc1 + [H]", "bond_dissociation_enthalpy_kcal_per_mol": 114.1}
{"substituent": "methylthio", "molecule": "CSc1ccc2ccc(S)nc2c1", "product": "CSc1[c]c2nc(S)ccc2cc1 + [H]", "bond_dissociation_enthalpy_kcal_per_mol": 114.6}
{"substituent": "cyclopropyl", "molecule": "Sc1ccc2ccc(C3CC3)cc2n1", "product": "Sc1ccc2ccc(C3CC3)[c]c2n1 + [H]", "bond_dissociation_enthalpy_kcal_per_mol": 114.7}
{"substituent": "isopropyl", "molecule": "CC(C)c1ccc2ccc(S)nc2c1", "product": "CC(C)c1[c]c2nc(S)ccc2cc1 + [H]", "bond_dissociation_enthalpy_kcal_per_mol": 114.7}
{"substituent": "ethyl", "molecule": "CCc1ccc2ccc(S)nc2c1", "product": "CCc1[c]c2nc(S)ccc2cc1 + [H]", "bond_dissociation_enthalpy_kcal_per_mol": 114.9}
{"substituent": "H", "molecule": "Sc1ccc2ccccc2n1", "product": "Sc1ccc2ccc[c]c2n1 + [H]", "bond_dissociation_enthalpy_kcal_per_mol": 114.9}
{"substituent": "hydroxymethyl", "molecule": "OCc1ccc2ccc(S)nc2c1", "product": "OCc1[c]c2nc(S)ccc2cc1 + [H]", "bond_dissociation_enthalpy_kcal_per_mol": 115.0}
{"substituent": "mercapto", "molecule": "Sc1ccc2ccc(S)nc2c1", "product": "Sc1[c]c2nc(S)ccc2cc1 + [H]", "bond_dissociation_enthalpy_kcal_per_mol": 115.1}
{"substituent": "vinyl", "molecule": "C=Cc1ccc2ccc(S)nc2c1", "product": "C=Cc1[c]c2nc(S)ccc2cc1 + [H]", "bond_dissociation_enthalpy_kcal_per_mol": 115.3}
{"substituent": "formyl", "molecule": "O=Cc1ccc2ccc(S)nc2c1", "product": "O=Cc1[c]c2nc(S)ccc2cc1 + [H]", "bond_dissociation_enthalpy_kcal_per_mol": 115.7}
{"substituent": "amino", "molecule": "Nc1ccc2ccc(S)nc2c1", "product": "Nc1[c]c2nc(S)ccc2cc1 + [H]", "bond_dissociation_enthalpy_kcal_per_mol": 115.8}
{"substituent": "methoxycarbonyl", "molecule": "COC(=O)c1ccc2ccc(S)nc2c1", "product": "COC(=O)c1[c]c2nc(S)ccc2cc1 + [H]", "bond_dissociation_enthalpy_kcal_per_mol": 115.9}
{"substituent": "carboxy", "molecule": "O=C(O)c1ccc2ccc(S)nc2c1", "product": "O=C(O)c1[c]c2nc(S)ccc2cc1 + [H]", "bond_dissociation_enthalpy_kcal_per_mol": 116.1}
{"substituent": "bromo", "molecule": "Sc1ccc2ccc(Br)cc2n1", "product": "Sc1ccc2ccc(Br)[c]c2n1 + [H]", "bond_dissociation_enthalpy_kcal_per_mol": 116.2}
{"substituent": "methylsulfonyl", "molecule": "CS(=O)(=O)c1ccc2ccc(S)nc2c1", "product": "CS(=O)(=O)c1[c]c2nc(S)ccc2cc1 + [H]", "bond_dissociation_enthalpy_kcal_per_mol": 116.6}
{"substituent": "chloro", "molecule": "Sc1ccc2ccc(Cl)cc2n1", "product": "Sc1ccc2ccc(Cl)[c]c2n1 + [H]", "bond_dissociation_enthalpy_kcal_per_mol": 116.7}
{"substituent": "cyano", "molecule": "N#Cc1ccc2ccc(S)nc2c1", "product": "N#Cc1[c]c2nc(S)ccc2cc1 + [H]", "bond_dissociation_enthalpy_kcal_per_mol": 116.8}
{"substituent": "acetoxy", "molecule": "CC(=O)Oc1ccc2ccc(S)nc2c1", "product": "CC(=O)Oc1[c]c2nc(S)ccc2cc1 + [H]", "bond_dissociation_enthalpy_kcal_per_mol": 117.1}
{"substituent": "fluoro", "molecule": "Fc1ccc2ccc(S)nc2c1", "product": "Fc1[c]c2nc(S)ccc2cc1 + [H]", "bond_dissociation_enthalpy_kcal_per_mol": 117.7}
{"substituent": "nitro", "molecule": "O=[N+]([O-])c1ccc2ccc(S)nc2c1", "product": "O=[N+]([O-])c1[c]c2nc(S)ccc2cc1 + [H]", "bond_dissociation_enthalpy_kcal_per_mol": 117.8}